Conformers of C=C(C)CC(=O)O/N=C/S, computed (gas phase, atoms numbered as in the SMILES, hydrogens last, ±0.4 kJ/mol)

conformer: shape, energy above the lowest (kJ/mol)
- 1: C1-C2-C4-C5 -115°; C2-C4-C5-O6 -87°; C4-C5-O7-N8 -178°; C5-O7-N8-C9 173°; N8-C9-S10-H19 0°, 0.00
- 2: C1-C2-C4-C5 115°; C2-C4-C5-O6 -6°; C4-C5-O7-N8 179°; C5-O7-N8-C9 -179°; N8-C9-S10-H19 0°, 0.03
- 3: C1-C2-C4-C5 -116°; C2-C4-C5-O6 10°; C4-C5-O7-N8 -177°; C5-O7-N8-C9 -177°; N8-C9-S10-H19 0°, 0.06
- 4: C1-C2-C4-C5 -120°; C2-C4-C5-O6 -106°; C4-C5-O7-N8 -178°; C5-O7-N8-C9 177°; N8-C9-S10-H19 -1°, 0.54
- 5: C1-C2-C4-C5 4°; C2-C4-C5-O6 -90°; C4-C5-O7-N8 -177°; C5-O7-N8-C9 176°; N8-C9-S10-H19 0°, 2.77